**Conformers of O=C(O[C@H]1Cc2ccccc2CCO1)[C@H]1CC[C@H]2COCC[C@H]2C1 (calculated, gas phase, atoms numbered as in the SMILES, hydrogens last, machine-learned potential, ±0.4 kJ/mol)**

| conformer | shape | relative energy (kJ/mol) |
| --- | --- | --- |
| 1 | O1-C2-O3-C4 -6°; C2-O3-C4-C5 157°; O1-C2-C15-C16 -125° | 0.0 |
| 2 | O1-C2-O3-C4 -5°; C2-O3-C4-C5 159°; O1-C2-C15-C16 118° | 5.3 |
| 3 | O1-C2-O3-C4 -3°; C2-O3-C4-C5 86°; O1-C2-C15-C16 -24° | 7.6 |
| 4 | O1-C2-O3-C4 -7°; C2-O3-C4-C5 159°; O1-C2-C15-C16 -19° | 9.1 |
| 5 | O1-C2-O3-C4 5°; C2-O3-C4-C5 -59°; O1-C2-C15-C16 -17° | 11.7 |